Electron affinities of radicals, computed (gas phase, 298.15 K, machine-learned potential, ±0.7 kcal/mol)

radical,anion,electron affinity (kcal/mol)
N#Cc1ccc(C([NH])(C#N)Cc2ccco2)cc1,N#Cc1ccc(C([NH-])(C#N)Cc2ccco2)cc1,56.7